**Enthalpies of homolysis, calculated (gas phase, 298.15 K, ±0.5 kcal/mol)**

CC(=O)CCC[N+](=O)[O-]:

{"bond": "C-N", "radicals_formed": "[CH2]CCC(C)=O + O=[N+][O-]", "enthalpy_of_homolysis_kcal_per_mol": 63.6}
{"bond": "C-C", "radicals_formed": "acetyl radical (C[C]=O) + [CH2]CC[N+](=O)[O-]", "enthalpy_of_homolysis_kcal_per_mol": 85.5}
{"bond": "C-C", "radicals_formed": "methyl radical ([CH3]) + O=[C]CCC[N+](=O)[O-]", "enthalpy_of_homolysis_kcal_per_mol": 86.5}
{"bond": "C-C", "radicals_formed": "[CH2]C(C)=O + [CH2]C[N+](=O)[O-]", "enthalpy_of_homolysis_kcal_per_mol": 87.0}
{"bond": "C-C", "radicals_formed": "[CH2]CC(C)=O + [CH2][N+](=O)[O-]", "enthalpy_of_homolysis_kcal_per_mol": 92.2}
{"bond": "C-H", "radicals_formed": "CC(=O)[CH]CC[N+](=O)[O-] + hydrogen atom ([H])", "enthalpy_of_homolysis_kcal_per_mol": 93.7}
{"bond": "C-H", "radicals_formed": "[CH2]C(=O)CCC[N+](=O)[O-] + hydrogen atom ([H])", "enthalpy_of_homolysis_kcal_per_mol": 96.7}
{"bond": "C-H", "radicals_formed": "CC(=O)CC[CH][N+](=O)[O-] + hydrogen atom ([H])", "enthalpy_of_homolysis_kcal_per_mol": 97.7}
{"bond": "C-H", "radicals_formed": "CC(=O)C[CH]C[N+](=O)[O-] + hydrogen atom ([H])", "enthalpy_of_homolysis_kcal_per_mol": 100.5}

C#CC(N)(C#N)CF:

{"bond": "C-C", "radicals_formed": "C#C[C](N)C#N + [CH2]F", "enthalpy_of_homolysis_kcal_per_mol": 65.6}
{"bond": "C-N", "radicals_formed": "C#C[C](C#N)CF + amino radical ([NH2])", "enthalpy_of_homolysis_kcal_per_mol": 70.1}
{"bond": "C-C", "radicals_formed": "C#C[C](N)CF + [C]#N", "enthalpy_of_homolysis_kcal_per_mol": 94.6}
{"bond": "C-C", "radicals_formed": "[C]#C + N#C[C](N)CF", "enthalpy_of_homolysis_kcal_per_mol": 102.4}
{"bond": "C-H", "radicals_formed": "C#CC(N)(C#N)[CH]F + hydrogen atom ([H])", "enthalpy_of_homolysis_kcal_per_mol": 103.2}
{"bond": "N-H", "radicals_formed": "C#CC([NH])(C#N)CF + hydrogen atom ([H])", "enthalpy_of_homolysis_kcal_per_mol": 105.1}
{"bond": "C-F", "radicals_formed": "C#CC([CH2])(N)C#N + fluorine atom ([F])", "enthalpy_of_homolysis_kcal_per_mol": 113.8}
{"bond": "C-H", "radicals_formed": "[C]#CC(N)(C#N)CF + hydrogen atom ([H])", "enthalpy_of_homolysis_kcal_per_mol": 134.3}

COC1C(F)CC1C#N:

{"bond": "C-O", "radicals_formed": "methyl radical ([CH3]) + N#CC1CC(F)C1[O]", "enthalpy_of_homolysis_kcal_per_mol": 84.9}
{"bond": "C-O", "radicals_formed": "methoxy radical (C[O]) + N#CC1[CH]C(F)C1", "enthalpy_of_homolysis_kcal_per_mol": 91.5}
{"bond": "C-H", "radicals_formed": "COC1[C](C#N)CC1F + hydrogen atom ([H])", "enthalpy_of_homolysis_kcal_per_mol": 94.7}
{"bond": "C-H", "radicals_formed": "CO[C]1C(F)CC1C#N + hydrogen atom ([H])", "enthalpy_of_homolysis_kcal_per_mol": 97.3}
{"bond": "C-H", "radicals_formed": "[CH2]OC1C(F)CC1C#N + hydrogen atom ([H])", "enthalpy_of_homolysis_kcal_per_mol": 97.9}
{"bond": "C-H", "radicals_formed": "COC1[C](F)CC1C#N + hydrogen atom ([H])", "enthalpy_of_homolysis_kcal_per_mol": 101.7}
{"bond": "C-H", "radicals_formed": "COC1C(F)[CH]C1C#N + hydrogen atom ([H])", "enthalpy_of_homolysis_kcal_per_mol": 104.4}
{"bond": "C-F", "radicals_formed": "COC1[CH]CC1C#N + fluorine atom ([F])", "enthalpy_of_homolysis_kcal_per_mol": 115.8}
{"bond": "C-C", "radicals_formed": "COC1[CH]CC1F + [C]#N", "enthalpy_of_homolysis_kcal_per_mol": 122.1}

CS(=O)(=O)CNCO:

{"bond": "C-S", "radicals_formed": "C[S](=O)=O + [CH2]NCO", "enthalpy_of_homolysis_kcal_per_mol": 67.0}
{"bond": "C-S", "radicals_formed": "methyl radical ([CH3]) + O=[S](=O)CNCO", "enthalpy_of_homolysis_kcal_per_mol": 67.5}
{"bond": "C-N", "radicals_formed": "CS(=O)(=O)C[NH] + [CH2]O", "enthalpy_of_homolysis_kcal_per_mol": 88.5}
{"bond": "C-N", "radicals_formed": "[CH2]S(C)(=O)=O + [NH]CO", "enthalpy_of_homolysis_kcal_per_mol": 89.5}
{"bond": "C-H", "radicals_formed": "CS(=O)(=O)[CH]NCO + hydrogen atom ([H])", "enthalpy_of_homolysis_kcal_per_mol": 93.2}
{"bond": "C-O", "radicals_formed": "[CH2]NCS(C)(=O)=O + hydroxyl radical ([OH])", "enthalpy_of_homolysis_kcal_per_mol": 93.7}
{"bond": "C-H", "radicals_formed": "CS(=O)(=O)CN[CH]O + hydrogen atom ([H])", "enthalpy_of_homolysis_kcal_per_mol": 97.2}
{"bond": "N-H", "radicals_formed": "CS(=O)(=O)C[N]CO + hydrogen atom ([H])", "enthalpy_of_homolysis_kcal_per_mol": 97.5}
{"bond": "C-H", "radicals_formed": "[CH2]S(=O)(=O)CNCO + hydrogen atom ([H])", "enthalpy_of_homolysis_kcal_per_mol": 104.8}
{"bond": "O-H", "radicals_formed": "CS(=O)(=O)CNC[O] + hydrogen atom ([H])", "enthalpy_of_homolysis_kcal_per_mol": 107.8}

CC=C=CC(C)=O:

{"bond": "C-C", "radicals_formed": "[CH]=C=CC + acetyl radical (C[C]=O)", "enthalpy_of_homolysis_kcal_per_mol": 75.6}
{"bond": "C-C", "radicals_formed": "methyl radical ([CH3]) + [CH]=C=CC(C)=O", "enthalpy_of_homolysis_kcal_per_mol": 78.4}
{"bond": "C-H", "radicals_formed": "C[C]=C=CC(C)=O + hydrogen atom ([H])", "enthalpy_of_homolysis_kcal_per_mol": 84.8}
{"bond": "C-C", "radicals_formed": "CC=C=C[C]=O + methyl radical ([CH3])", "enthalpy_of_homolysis_kcal_per_mol": 85.9}
{"bond": "C-H", "radicals_formed": "[CH2]C=C=CC(C)=O + hydrogen atom ([H])", "enthalpy_of_homolysis_kcal_per_mol": 89.3}
{"bond": "C-H", "radicals_formed": "CC=C=[C]C(C)=O + hydrogen atom ([H])", "enthalpy_of_homolysis_kcal_per_mol": 91.3}
{"bond": "C-H", "radicals_formed": "[CH2]C(=O)C=C=CC + hydrogen atom ([H])", "enthalpy_of_homolysis_kcal_per_mol": 96.5}

C=Cc1cnc(F)nc1:

{"bond": "C-H", "radicals_formed": "C=[C]c1cnc(F)nc1 + hydrogen atom ([H])", "enthalpy_of_homolysis_kcal_per_mol": 104.5}
{"bond": "C-H", "radicals_formed": "C=Cc1[c]nc(F)nc1 + hydrogen atom ([H])", "enthalpy_of_homolysis_kcal_per_mol": 106.9}
{"bond": "C-H", "radicals_formed": "[CH]=Cc1cnc(F)nc1 + hydrogen atom ([H])", "enthalpy_of_homolysis_kcal_per_mol": 111.1}
{"bond": "C-C", "radicals_formed": "vinyl radical ([CH]=C) + Fc1nc[c]cn1", "enthalpy_of_homolysis_kcal_per_mol": 118.7}
{"bond": "C-F", "radicals_formed": "C=Cc1cn[c]nc1 + fluorine atom ([F])", "enthalpy_of_homolysis_kcal_per_mol": 129.6}